## Computed proton affinities (gas phase, 298.15 K, machine-learned potential, ±2 kJ/mol)

### c1nnc2ccoc2n1

| ion formed | atom | proton affinity (kJ/mol) |
| --- | --- | --- |
| c1nc2occc2n[nH+]1 | N | 896 |
| c1n[nH+]c2ccoc2n1 | N | 877 |
| c1nnc2ccoc2[nH+]1 | N | 828 |

### c1nnc2cnsc2n1

| ion formed | atom | proton affinity (kJ/mol) |
| --- | --- | --- |
| c1nc2sncc2n[nH+]1 | N | 870 |
| c1n[nH+]c2cnsc2n1 | N | 841 |
| c1nnc2c[nH+]sc2n1 | N | 821 |
| c1nnc2cnsc2[nH+]1 | N | 816 |